## Conformers, computed (gas phase, atoms numbered as in the SMILES, hydrogens last, ±0.004 eV)

### CN[C@@H]1NCC[C@@H](O[C@@H](c2ccoc2C(C)=O)[N+](=O)[O-])[C@H]1C(=O)O

conformer: shape, ΔE (eV)
1: C1-N2-C3-N4 -78°; C6-C7-O8-C9 -65°; C7-O8-C9-C10 160°; O8-C9-C10-C11 67°; O13-C14-C15-C16 5°; N2 on C3 equatorial; O8 on C7 axial; C22 on C21 equatorial; hydrogen bond N2-H···O23 2.05 Å; hydrogen bond O24-H···O8 1.97 Å; hydrogen bond O24-H···O19 2.05 Å, 0.000
2: C1-N2-C3-N4 -67°; C6-C7-O8-C9 -95°; C7-O8-C9-C10 166°; O8-C9-C10-C11 38°; O13-C14-C15-C16 6°; N2 on C3 axial; O8 on C7 equatorial; C22 on C21 axial, 0.018
3: C1-N2-C3-N4 -169°; C6-C7-O8-C9 -79°; C7-O8-C9-C10 167°; O8-C9-C10-C11 54°; O13-C14-C15-C16 6°; N2 on C3 equatorial; O8 on C7 axial; C22 on C21 equatorial, 0.030
4: C1-N2-C3-N4 -65°; C6-C7-O8-C9 -89°; C7-O8-C9-C10 163°; O8-C9-C10-C11 76°; O13-C14-C15-C16 3°; N2 on C3 axial; O8 on C7 equatorial; C22 on C21 axial; hydrogen bond O24-H···O8 1.78 Å, 0.055
5: C1-N2-C3-N4 -168°; C6-C7-O8-C9 -9°; C7-O8-C9-C10 159°; O8-C9-C10-C11 40°; O13-C14-C15-C16 -1°; N2 on C3 axial; O8 on C7 equatorial; C22 on C21 axial, 0.135

### O[C@@H](CC(F)F)[C@H](O)C(F)(F)F

1: H13-O1-C2-C3 -174°; O1-C2-C3-C4 -66°; C2-C3-C4-F5 179°; O1-C2-C7-O8 53°; C2-C7-O8-H19 -180°, 0.000
2: H13-O1-C2-C3 63°; O1-C2-C3-C4 -78°; C2-C3-C4-F5 55°; O1-C2-C7-O8 52°; C2-C7-O8-H19 -42°; hydrogen bond O8-H···O1 2.11 Å, 0.023
3: H13-O1-C2-C3 153°; O1-C2-C3-C4 -57°; C2-C3-C4-F5 -59°; O1-C2-C7-O8 -55°; C2-C7-O8-H19 46°; hydrogen bond O8-H···O1 2.24 Å, 0.039
4: H13-O1-C2-C3 52°; O1-C2-C3-C4 -76°; C2-C3-C4-F5 59°; O1-C2-C7-O8 178°; C2-C7-O8-H19 -175°, 0.040
5: H13-O1-C2-C3 -57°; O1-C2-C3-C4 -174°; C2-C3-C4-F5 55°; O1-C2-C7-O8 48°; C2-C7-O8-H19 -34°; hydrogen bond O8-H···O1 2.11 Å, 0.043

### O[C@H](CC(F)F)[C@H](O)C(F)(F)F

1: H13-O1-C2-C3 -164°; O1-C2-C3-C4 61°; C2-C3-C4-F5 179°; O1-C2-C7-O8 44°; C2-C7-O8-H19 -36°; hydrogen bond O8-H···O1 2.14 Å, 0.000
2: H13-O1-C2-C3 176°; O1-C2-C3-C4 59°; C2-C3-C4-F5 -179°; O1-C2-C7-O8 -58°; C2-C7-O8-H19 172°, 0.048
3: H13-O1-C2-C3 -45°; O1-C2-C3-C4 73°; C2-C3-C4-F5 -60°; O1-C2-C7-O8 53°; C2-C7-O8-H19 -47°; hydrogen bond O8-H···O1 2.19 Å, 0.082
4: H13-O1-C2-C3 80°; O1-C2-C3-C4 60°; C2-C3-C4-F5 -177°; O1-C2-C7-O8 53°; C2-C7-O8-H19 -180°; hydrogen bond O1-H···O8 2.22 Å, 0.086
5: H13-O1-C2-C3 -61°; O1-C2-C3-C4 74°; C2-C3-C4-F5 62°; O1-C2-C7-O8 -52°; C2-C7-O8-H19 39°; hydrogen bond O8-H···O1 2.04 Å, 0.112